## Conformers (calculated, isolated molecules, atoms numbered as in the SMILES, hydrogens last, machine-learned potential, ±0.1 kcal/mol)

### C=CC(=C)OC(F)(F)F

{"conformer": "1", "shape": "C1-C2-C3-C4 -180°; C2-C3-O5-C6 179°; C3-O5-C6-F7 -180°", "delta_e_kcal_per_mol": 0.00}
{"conformer": "2", "shape": "C1-C2-C3-C4 -31°; C2-C3-O5-C6 177°; C3-O5-C6-F7 -179°", "delta_e_kcal_per_mol": 2.62}
{"conformer": "3", "shape": "C1-C2-C3-C4 -40°; C2-C3-O5-C6 -60°; C3-O5-C6-F7 73°", "delta_e_kcal_per_mol": 3.17}

### CP(C)c1cnc(C/C(=N/O)n2cnnc2O)cn1

{"conformer": "1", "shape": "C1-P2-C4-C5 -132°; N6-C7-C8-C9 -92°; C7-C8-C9-N10 -122°; C9-N10-O11-H29 176°; C8-C9-N12-C13 -147°; hydrogen bond O17-H···N6 1.83 Å", "delta_e_kcal_per_mol": 0.00}
{"conformer": "2", "shape": "C1-P2-C4-C5 -127°; N6-C7-C8-C9 35°; C7-C8-C9-N10 -126°; C9-N10-O11-H29 178°; C8-C9-N12-C13 -134°", "delta_e_kcal_per_mol": 0.00}
{"conformer": "3", "shape": "C1-P2-C4-C5 -54°; N6-C7-C8-C9 40°; C7-C8-C9-N10 -127°; C9-N10-O11-H29 178°; C8-C9-N12-C13 -132°", "delta_e_kcal_per_mol": 0.25}
{"conformer": "4", "shape": "C1-P2-C4-C5 127°; N6-C7-C8-C9 62°; C7-C8-C9-N10 75°; C9-N10-O11-H29 177°; C8-C9-N12-C13 -142°; hydrogen bond O17-H···N6 1.75 Å", "delta_e_kcal_per_mol": 0.33}
{"conformer": "5", "shape": "C1-P2-C4-C5 127°; N6-C7-C8-C9 -80°; C7-C8-C9-N10 -113°; C9-N10-O11-H29 176°; C8-C9-N12-C13 -128°", "delta_e_kcal_per_mol": 0.53}

### C#C[C@]1(NS(=O)(=O)[C@H]2CC[C@H]3CCS[C@@H]3C2)CCNC1

{"conformer": "1", "shape": "C2-C3-N4-S5 61°; C3-N4-S5-O6 147°; N4-S5-C8-C9 171°; S5 on C8 axial; C12 on C11 equatorial; S14 on C15 equatorial", "delta_e_kcal_per_mol": 0.00}
{"conformer": "2", "shape": "C2-C3-N4-S5 171°; C3-N4-S5-O6 10°; N4-S5-C8-C9 173°; S5 on C8 axial; C12 on C11 equatorial; S14 on C15 equatorial", "delta_e_kcal_per_mol": 0.50}
{"conformer": "3", "shape": "C2-C3-N4-S5 -69°; C3-N4-S5-O6 6°; N4-S5-C8-C9 176°; S5 on C8 axial; C12 on C11 equatorial; S14 on C15 equatorial", "delta_e_kcal_per_mol": 0.58}
{"conformer": "4", "shape": "C2-C3-N4-S5 62°; C3-N4-S5-O6 -118°; N4-S5-C8-C9 177°; S5 on C8 axial; C12 on C11 equatorial; S14 on C15 equatorial", "delta_e_kcal_per_mol": 1.35}
{"conformer": "5", "shape": "C2-C3-N4-S5 74°; C3-N4-S5-O6 178°; N4-S5-C8-C9 174°; S5 on C8 axial; C12 on C11 equatorial; S14 on C15 equatorial", "delta_e_kcal_per_mol": 1.73}

### C#C[C@]1(NS(=O)(=O)[C@@H]2CC[C@H]3CCS[C@@H]3C2)CCNC1

{"conformer": "1", "shape": "C2-C3-N4-S5 -67°; C3-N4-S5-O6 6°; N4-S5-C8-C9 62°; S5 on C8 equatorial; C12 on C11 equatorial; S14 on C15 equatorial", "delta_e_kcal_per_mol": 0.00}
{"conformer": "2", "shape": "C2-C3-N4-S5 -69°; C3-N4-S5-O6 10°; N4-S5-C8-C9 -63°; S5 on C8 equatorial; C12 on C11 equatorial; S14 on C15 equatorial", "delta_e_kcal_per_mol": 0.57}
{"conformer": "3", "shape": "C2-C3-N4-S5 -84°; C3-N4-S5-O6 -56°; N4-S5-C8-C9 -81°; S5 on C8 equatorial; C12 on C11 equatorial; S14 on C15 equatorial", "delta_e_kcal_per_mol": 1.15}
{"conformer": "4", "shape": "C2-C3-N4-S5 -69°; C3-N4-S5-O6 140°; N4-S5-C8-C9 -60°; S5 on C8 equatorial; C12 on C11 equatorial; S14 on C15 equatorial", "delta_e_kcal_per_mol": 1.61}
{"conformer": "5", "shape": "C2-C3-N4-S5 -172°; C3-N4-S5-O6 -11°; N4-S5-C8-C9 65°; S5 on C8 equatorial; C12 on C11 equatorial; S14 on C15 equatorial", "delta_e_kcal_per_mol": 1.73}

### FC(F)(F)O[C@H]1CCCC[C@H]2CCCC[C@]21C(F)(F)F

{"conformer": "1", "shape": "F1-C2-O5-C6 56°; C2-O5-C6-C7 93°; C15-C16-C17-F18 62°; C10 on C11 equatorial; C17 on C16 equatorial; C6 on C16 axial", "delta_e_kcal_per_mol": 0.00}
{"conformer": "2", "shape": "F1-C2-O5-C6 62°; C2-O5-C6-C7 102°; C15-C16-C17-F18 -58°; C10 on C11 axial; C17 on C16 axial; C6 on C16 equatorial", "delta_e_kcal_per_mol": 0.58}
{"conformer": "3", "shape": "F1-C2-O5-C6 -175°; C2-O5-C6-C7 96°; C15-C16-C17-F18 168°; C10 on C11 axial; C17 on C16 axial; C6 on C16 equatorial", "delta_e_kcal_per_mol": 0.62}
{"conformer": "4", "shape": "F1-C2-O5-C6 -177°; C2-O5-C6-C7 92°; C15-C16-C17-F18 73°", "delta_e_kcal_per_mol": 0.72}
{"conformer": "5", "shape": "F1-C2-O5-C6 48°; C2-O5-C6-C7 89°; C15-C16-C17-F18 65°; C10 on C11 axial; C17 on C16 axial; C6 on C16 equatorial", "delta_e_kcal_per_mol": 1.53}

### FC(F)(F)O[C@H]1CCCC[C@H]2CCCC[C@@]21C(F)(F)F

{"conformer": "1", "shape": "F1-C2-O5-C6 62°; C2-O5-C6-C7 98°; C15-C16-C17-F18 72°; C10 on C11 equatorial; C17 on C16 axial; C6 on C16 equatorial", "delta_e_kcal_per_mol": 0.00}
{"conformer": "2", "shape": "F1-C2-O5-C6 -59°; C2-O5-C6-C7 101°; C15-C16-C17-F18 -49°", "delta_e_kcal_per_mol": 1.75}
{"conformer": "3", "shape": "F1-C2-O5-C6 58°; C2-O5-C6-C7 96°; C15-C16-C17-F18 178°; C10 on C11 equatorial; C17 on C16 axial; C6 on C16 equatorial", "delta_e_kcal_per_mol": 2.87}